Calculated conformers (isolated molecules, atoms numbered as in the SMILES, hydrogens last, machine-learned potential, ±0.1 kcal/mol)

O=C(N[C@@H]1COC[C@@]23OCC[C@@H]2C[C@@H]13)c1cnnc2c1CSCC2:

conformer,shape,energy above the lowest (kcal/mol)
1,O1-C2-N3-C4 1°; C2-N3-C4-C5 -78°; O1-C2-C15-C16 140°,0.00
2,O1-C2-N3-C4 0°; C2-N3-C4-C5 -82°; O1-C2-C15-C16 -139°,0.20
3,O1-C2-N3-C4 4°; C2-N3-C4-C5 -140°; O1-C2-C15-C16 136°,0.57
4,O1-C2-N3-C4 0°; C2-N3-C4-C5 -81°; O1-C2-C15-C16 -141°,0.92
5,O1-C2-N3-C4 -1°; C2-N3-C4-C5 62°; O1-C2-C15-C16 136°,1.42

O=C(N[C@@H]1COC[C@@]23OCC[C@@H]2C[C@H]13)c1cnnc2c1CSCC2:

conformer,shape,energy above the lowest (kcal/mol)
1,O1-C2-N3-C4 -12°; C2-N3-C4-C5 -75°; O1-C2-C15-C16 -48°; N3 on C4 axial; O9 on C8 axial; C12 on C8 equatorial; C13 on C14 equatorial; hydrogen bond N3-H···O9 1.97 Å,0.00
2,O1-C2-N3-C4 14°; C2-N3-C4-C5 -156°; O1-C2-C15-C16 138°; N3 on C4 axial; O9 on C8 axial; C12 on C8 equatorial; C13 on C14 equatorial; hydrogen bond N3-H···O9 2.06 Å,1.02
3,O1-C2-N3-C4 -5°; C2-N3-C4-C5 -86°; O1-C2-C15-C16 -144°; N3 on C4 axial; O9 on C8 axial; C12 on C8 equatorial; C13 on C14 equatorial; hydrogen bond N3-H···O9 1.97 Å,1.08
4,O1-C2-N3-C4 -6°; C2-N3-C4-C5 -89°; O1-C2-C15-C16 143°; N3 on C4 axial; O9 on C8 axial; C12 on C8 equatorial; C13 on C14 equatorial; hydrogen bond N3-H···O9 1.96 Å,1.64
5,O1-C2-N3-C4 10°; C2-N3-C4-C5 -149°; O1-C2-C15-C16 143°; N3 on C4 axial; O9 on C8 axial; C12 on C8 equatorial; C13 on C14 equatorial; hydrogen bond N3-H···O9 2.07 Å,2.40

CC(=O)Oc1cccc(NCC=O)c1:

conformer,shape,energy above the lowest (kcal/mol)
1,C1-C2-O4-C5 -179°; C2-O4-C5-C6 68°; C8-C9-N10-C11 -20°; C9-N10-C11-C12 -160°; N10-C11-C12-O13 7°,0.00
2,C1-C2-O4-C5 -179°; C2-O4-C5-C6 -93°; C8-C9-N10-C11 20°; C9-N10-C11-C12 160°; N10-C11-C12-O13 -6°,0.03
3,C1-C2-O4-C5 180°; C2-O4-C5-C6 -60°; C8-C9-N10-C11 -163°; C9-N10-C11-C12 162°; N10-C11-C12-O13 -5°,0.07
4,C1-C2-O4-C5 -179°; C2-O4-C5-C6 119°; C8-C9-N10-C11 19°; C9-N10-C11-C12 161°; N10-C11-C12-O13 -6°,0.12
5,C1-C2-O4-C5 -179°; C2-O4-C5-C6 127°; C8-C9-N10-C11 -16°; C9-N10-C11-C12 81°; N10-C11-C12-O13 -154°,1.42

CSc1cscc1C(C)C:

conformer,shape,energy above the lowest (kcal/mol)
1,C1-S2-C3-C4 106°; C6-C7-C8-C9 63°,0.00
2,C1-S2-C3-C4 82°; C6-C7-C8-C9 -120°,0.93

CC(=O)N[C@@H]1NCO[C@@H]2CCSCCC[C@@H]12:

conformer,shape,energy above the lowest (kcal/mol)
1,C1-C2-N4-C5 -179°; C2-N4-C5-N6 -127°; N4 on C5 equatorial; C10 on C9 equatorial; C15 on C16 equatorial,0.00
2,C1-C2-N4-C5 176°; C2-N4-C5-N6 -66°,0.89
3,C1-C2-N4-C5 173°; C2-N4-C5-N6 -125°; N4 on C5 equatorial; C10 on C9 equatorial; C15 on C16 equatorial,1.56
4,C1-C2-N4-C5 173°; C2-N4-C5-N6 -129°,3.06
5,C1-C2-N4-C5 -8°; C2-N4-C5-N6 -101°; N4 on C5 equatorial; C10 on C9 equatorial; C15 on C16 equatorial,3.17

CC(=O)N[C@@H]1NCO[C@@H]2CCSCCC[C@H]12:

conformer,shape,energy above the lowest (kcal/mol)
1,C1-C2-N4-C5 177°; C2-N4-C5-N6 -101°; N4 on C5 equatorial; C10 on C9 equatorial; C15 on C16 axial,0.00
2,C1-C2-N4-C5 170°; C2-N4-C5-N6 -172°; N4 on C5 equatorial; C10 on C9 equatorial; C15 on C16 axial,0.92
3,C1-C2-N4-C5 -178°; C2-N4-C5-N6 -146°; N4 on C5 equatorial; C10 on C9 equatorial; C15 on C16 axial,2.22
4,C1-C2-N4-C5 -10°; C2-N4-C5-N6 -161°; N4 on C5 equatorial; C10 on C9 equatorial; C15 on C16 axial,2.37
5,C1-C2-N4-C5 -174°; C2-N4-C5-N6 -163°; N4 on C5 equatorial; C10 on C9 equatorial; C15 on C16 axial,3.21